Relaxed molecules: computed positions (Å); atoms in no particular order

atom x y z
O1 -2.13 -1.87 0.10
S2 -1.66 -0.77 0.98
H3 0.45 -0.32 1.98
H4 2.49 3.01 -0.96
C5 1.79 2.22 -1.17
H6 -0.77 -0.56 -2.00
C7 -0.07 1.40 -2.49
C8 0.85 2.38 -2.17
C9 -2.28 -1.11 2.63
H10 2.52 0.87 0.32
H11 -2.06 -2.14 2.88
H12 -3.35 -0.95 2.60
C13 0.07 -1.14 1.35
C14 -0.05 0.21 -1.77
H15 1.89 -1.56 0.30
H16 -1.82 -0.42 3.34
C17 0.86 -1.26 0.05
H18 0.43 -2.07 -0.53
C19 0.88 0.01 -0.75
H20 -0.78 1.57 -3.29
C21 1.79 1.02 -0.46
F22 0.84 3.53 -2.86
H23 0.09 -2.07 1.91

Bonds of each atom but hydrogen, with their lengths:
O1: S2 1.49
S2: O1 1.49, C9 1.80, C13 1.81
C5: H4 1.08, C8 1.38, C21 1.39
C7: C8 1.38, C14 1.39, H20 1.08
C8: C5 1.38, C7 1.38, F22 1.34
C9: S2 1.80, H11 1.08, H12 1.08, H16 1.09
C13: S2 1.81, H3 1.10, C17 1.53, H23 1.09
C14: H6 1.08, C7 1.39, C19 1.39
C17: C13 1.53, H15 1.10, H18 1.09, C19 1.50
C19: C14 1.39, C17 1.50, C21 1.39
C21: C5 1.39, H10 1.08, C19 1.39
F22: C8 1.34

Double bond: O1=S2
Aromatic bonds: C5:C8, C5:C21, C7:C8, C7:C14, C14:C19, C19:C21

SMILES: C[S@](=O)CCc1ccc(F)cc1

Atoms in the order of the SMILES: C9, S2, O1, C13, C17, C19, C14, C7, C8, F22, C5, C21

---

atom x y z
H1 2.01 0.27 -0.79
C2 -1.83 0.67 -1.04
H3 -0.25 -0.42 2.70
C4 0.93 0.38 -0.87
H5 0.77 -2.37 0.55
H6 2.07 0.09 1.90
C7 1.76 -0.94 1.90
H8 -2.90 0.80 -1.10
C9 0.11 -0.38 -0.04
Br10 0.05 -2.82 3.40
C11 -1.28 -0.22 -0.13
H12 -1.92 -0.80 0.51
C13 -0.99 1.42 -1.86
C14 -1.56 2.35 -2.80
C15 0.38 -1.24 2.38
H16 1.03 1.86 -2.42
H17 2.53 -1.66 2.13
N18 -2.01 3.10 -3.55
C19 0.39 1.28 -1.78
C20 0.69 -1.36 0.92

Bonds of each atom but hydrogen, with their lengths:
C2: H8 1.08, C11 1.39, C13 1.39
C4: H1 1.09, C9 1.39, C19 1.39
C7: H6 1.08, C15 1.49, H17 1.08, C20 1.51
C9: C4 1.39, C11 1.40, C20 1.49
Br10: C15 1.91
C11: C2 1.39, C9 1.40, H12 1.07
C13: C2 1.39, C14 1.44, C19 1.39
C14: C13 1.44, N18 1.15
C15: H3 1.08, C7 1.49, Br10 1.91, C20 1.50
N18: C14 1.15
C19: C4 1.39, C13 1.39, H16 1.07
C20: H5 1.08, C7 1.51, C9 1.49, C15 1.50

Triple bond: C14#N18
Aromatic bonds: C2:C11, C2:C13, C4:C9, C4:C19, C9:C11, C13:C19

SMILES: N#Cc1ccc([C@H]2C[C@@H]2Br)cc1

Atoms in the order of the SMILES: N18, C14, C13, C2, C11, C9, C20, C7, C15, Br10, C4, C19

---

atom x y z
C1 -0.26 0.11 2.64
O2 0.06 1.80 -2.52
C3 0.57 -0.33 0.39
C4 1.49 -1.38 0.97
S5 -0.67 0.64 -1.94
H6 -0.25 2.17 0.01
H7 -1.76 1.45 0.61
H8 -0.73 2.42 1.69
H9 2.04 -1.87 0.17
H10 0.17 -0.76 -3.66
C11 -0.73 1.70 0.87
C12 -0.83 -0.56 -3.26
H13 1.08 -0.98 -1.54
H14 -1.29 -1.47 -2.88
H15 2.21 -0.93 1.66
N16 0.04 0.54 1.29
H17 0.93 -2.15 1.50
H18 0.48 -0.59 3.01
C19 0.42 -0.33 -0.97
H20 -0.26 0.98 3.30
H21 -1.45 -0.10 -4.02
H22 -1.25 -0.36 2.70

Bonds of each atom but hydrogen, with their lengths:
C1: N16 1.45, H18 1.08, H20 1.09, H22 1.10
O2: S5 1.49
C3: C4 1.51, N16 1.36, C19 1.37
C4: C3 1.51, H9 1.09, H15 1.09, H17 1.09
S5: O2 1.49, C12 1.79, C19 1.75
C11: H6 1.09, H7 1.09, H8 1.09, N16 1.45
C12: S5 1.79, H10 1.10, H14 1.09, H21 1.08
N16: C1 1.45, C3 1.36, C11 1.45
C19: C3 1.37, S5 1.75, H13 1.09

Double bonds: O2=S5, C3=C19

SMILES: C/C(=C/[S@](C)=O)N(C)C

Atoms in the order of the SMILES: C4, C3, C19, S5, C12, O2, N16, C11, C1

---

atom x y z
H1 -0.61 1.74 -1.81
Br2 1.66 2.09 -0.83
N3 -0.78 -0.19 -0.11
H4 -1.96 -1.64 0.81
H5 1.02 0.06 3.43
H6 -0.30 -2.11 0.45
O7 -0.90 0.43 2.59
O8 0.68 -1.23 -1.51
C9 -0.54 -0.90 2.21
C10 0.24 1.07 -1.91
C11 0.08 -0.24 -1.15
C12 -0.92 -1.29 0.81
H13 1.25 0.06 -3.30
H14 1.02 0.57 1.66
C15 0.50 0.09 2.48
H16 0.84 1.63 -3.76
N17 0.58 0.81 -3.23
H18 -0.74 -1.65 2.97
H19 -1.11 0.71 0.20

Bonds of each atom but hydrogen, with their lengths:
Br2: C10 2.06
N3: C11 1.35, C12 1.44, H19 1.01
O7: C9 1.43, C15 1.44
O8: C11 1.21
C9: O7 1.43, C12 1.50, C15 1.46, H18 1.09
C10: H1 1.09, Br2 2.06, C11 1.52, N17 1.39
C11: N3 1.35, O8 1.21, C10 1.52
C12: N3 1.44, H4 1.10, H6 1.09, C9 1.50
C15: H5 1.08, O7 1.44, C9 1.46, H14 1.08
N17: C10 1.39, H13 1.01, H16 1.01

Double bond: O8=C11

SMILES: N[C@H](Br)C(=O)NC[C@H]1CO1

Atoms in the order of the SMILES: N17, C10, Br2, C11, O8, N3, C12, C9, C15, O7